Conformers of Cc1ccc(CC(=O)OCCC#N)cc1 (calculated, gas phase, atoms numbered as in the SMILES, hydrogens last, ±0.004 eV):

conformer  shape                                                                                           ΔE (eV)
1          C4-C5-C6-C7 78°; C5-C6-C7-O8 91°; C6-C7-O9-C10 171°; C7-O9-C10-C11 -78°; O9-C10-C11-C12 -61°    0.000
2          C4-C5-C6-C7 -81°; C5-C6-C7-O8 94°; C6-C7-O9-C10 174°; C7-O9-C10-C11 -79°; O9-C10-C11-C12 -174°  0.028
3          C4-C5-C6-C7 99°; C5-C6-C7-O8 97°; C6-C7-O9-C10 174°; C7-O9-C10-C11 -78°; O9-C10-C11-C12 -175°   0.030
4          C4-C5-C6-C7 -79°; C5-C6-C7-O8 102°; C6-C7-O9-C10 176°; C7-O9-C10-C11 79°; O9-C10-C11-C12 59°    0.040
5          C4-C5-C6-C7 74°; C5-C6-C7-O8 94°; C6-C7-O9-C10 171°; C7-O9-C10-C11 -173°; O9-C10-C11-C12 60°    0.042